Computed electron affinities of radicals (gas phase, 298.15 K, ±0.5 kcal/mol):

radical	anion	electron affinity (kcal/mol)
CCCOC(=O)[CH]OC	CCCOC(=O)[CH-]OC	31.8
CN(C)CO[CH]C=O	CN(C)CO[CH-]C=O	33.7
C=CCCO[CH]S(C)=O	C=CCCO[CH-]S(C)=O	35.1
C[CH]C(=O)CCOC	C[CH-]C(=O)CCOC	39.8
[CH2]S(=O)COCCC=C	C=CCCOCS([CH2-])=O	45.4
CCC(=O)[CH]COC	CCC(=O)[CH-]COC	47.0
[C]#CC(C)=S	[C-]#CC(C)=S	82.7